## Bonds broken and formed, calculated (gas phase, 298.15 K, bond dissociation enthalpies in kcal/mol, ±0.5 kcal/mol)

CC(=O)CCC(C)C=O + S → CC(=O)S + CCC(C)C=O; broken C-C in CC(=O)CCC(C)C=O 85.0, S-H in S 90.9; formed C-S in CC(=O)S 74.1, C-H in CCC(C)C=O 101.6; ΔH 175.9 - 175.7 = 0.2 kcal/mol